Conformers (computed, isolated molecules, atoms numbered as in the SMILES, hydrogens last, from a machine-learned potential, ±0.1 kcal/mol):

C=C/C=C/[C@@H]1C[C@@H]1COC:

{"conformer": "1", "shape": "C1-C2-C3-C4 -179°; C3-C4-C5-C6 -20°; C6-C7-C8-O9 -150°; C7-C8-O9-C10 180°", "energy_above_the_lowest_kcal_per_mol": 0.00}
{"conformer": "2", "shape": "C1-C2-C3-C4 180°; C3-C4-C5-C6 -151°; C6-C7-C8-O9 88°; C7-C8-O9-C10 178°", "energy_above_the_lowest_kcal_per_mol": 0.37}
{"conformer": "3", "shape": "C1-C2-C3-C4 -180°; C3-C4-C5-C6 -151°; C6-C7-C8-O9 -12°; C7-C8-O9-C10 -176°", "energy_above_the_lowest_kcal_per_mol": 0.43}
{"conformer": "4", "shape": "C1-C2-C3-C4 -179°; C3-C4-C5-C6 -20°; C6-C7-C8-O9 81°; C7-C8-O9-C10 178°", "energy_above_the_lowest_kcal_per_mol": 0.90}
{"conformer": "5", "shape": "C1-C2-C3-C4 179°; C3-C4-C5-C6 117°; C6-C7-C8-O9 -160°; C7-C8-O9-C10 175°", "energy_above_the_lowest_kcal_per_mol": 0.92}

C=C/C=C\[C@@H]1C[C@@H]1COC:

{"conformer": "1", "shape": "C1-C2-C3-C4 180°; C3-C4-C5-C6 -154°; C6-C7-C8-O9 86°; C7-C8-O9-C10 179°", "energy_above_the_lowest_kcal_per_mol": 0.00}
{"conformer": "2", "shape": "C1-C2-C3-C4 177°; C3-C4-C5-C6 154°; C6-C7-C8-O9 -155°; C7-C8-O9-C10 172°", "energy_above_the_lowest_kcal_per_mol": 0.06}
{"conformer": "3", "shape": "C1-C2-C3-C4 180°; C3-C4-C5-C6 -154°; C6-C7-C8-O9 -10°; C7-C8-O9-C10 -176°", "energy_above_the_lowest_kcal_per_mol": 0.19}
{"conformer": "4", "shape": "C1-C2-C3-C4 -180°; C3-C4-C5-C6 -54°; C6-C7-C8-O9 82°; C7-C8-O9-C10 178°", "energy_above_the_lowest_kcal_per_mol": 1.06}
{"conformer": "5", "shape": "C1-C2-C3-C4 180°; C3-C4-C5-C6 155°; C6-C7-C8-O9 97°; C7-C8-O9-C10 -68°", "energy_above_the_lowest_kcal_per_mol": 1.09}

C=C/C=C\[C@@H]1C[C@H]1COC:

{"conformer": "1", "shape": "C1-C2-C3-C4 -179°; C3-C4-C5-C6 -154°; C6-C7-C8-O9 161°; C7-C8-O9-C10 -66°", "energy_above_the_lowest_kcal_per_mol": 0.00}
{"conformer": "2", "shape": "C1-C2-C3-C4 180°; C3-C4-C5-C6 -146°; C6-C7-C8-O9 34°; C7-C8-O9-C10 180°", "energy_above_the_lowest_kcal_per_mol": 0.22}
{"conformer": "3", "shape": "C1-C2-C3-C4 180°; C3-C4-C5-C6 129°; C6-C7-C8-O9 151°; C7-C8-O9-C10 179°", "energy_above_the_lowest_kcal_per_mol": 0.80}
{"conformer": "4", "shape": "C1-C2-C3-C4 -179°; C3-C4-C5-C6 -55°; C6-C7-C8-O9 151°; C7-C8-O9-C10 179°", "energy_above_the_lowest_kcal_per_mol": 1.84}
{"conformer": "5", "shape": "C1-C2-C3-C4 180°; C3-C4-C5-C6 151°; C6-C7-C8-O9 -83°; C7-C8-O9-C10 -179°", "energy_above_the_lowest_kcal_per_mol": 2.16}

C=C/C=C/[C@@H]1C[C@@H]1OC(C)=O:

{"conformer": "1", "shape": "C1-C2-C3-C4 180°; C3-C4-C5-C6 -149°; C6-C7-O8-C9 -162°; C7-O8-C9-C10 176°", "energy_above_the_lowest_kcal_per_mol": 0.00}
{"conformer": "2", "shape": "C1-C2-C3-C4 -178°; C3-C4-C5-C6 11°; C6-C7-O8-C9 -148°; C7-O8-C9-C10 173°", "energy_above_the_lowest_kcal_per_mol": 0.12}
{"conformer": "3", "shape": "C1-C2-C3-C4 -178°; C3-C4-C5-C6 8°; C6-C7-O8-C9 -147°; C7-O8-C9-C10 174°", "energy_above_the_lowest_kcal_per_mol": 0.16}
{"conformer": "4", "shape": "C1-C2-C3-C4 -180°; C3-C4-C5-C6 -26°; C6-C7-O8-C9 87°; C7-O8-C9-C10 -177°", "energy_above_the_lowest_kcal_per_mol": 1.86}
{"conformer": "5", "shape": "C1-C2-C3-C4 180°; C3-C4-C5-C6 112°; C6-C7-O8-C9 89°; C7-O8-C9-C10 -179°", "energy_above_the_lowest_kcal_per_mol": 2.83}

C=C/C=C/[C@@H]1C[C@H]1OC(C)=O:

{"conformer": "1", "shape": "C1-C2-C3-C4 179°; C3-C4-C5-C6 -20°; C6-C7-O8-C9 153°; C7-O8-C9-C10 180°", "energy_above_the_lowest_kcal_per_mol": 0.00}
{"conformer": "2", "shape": "C1-C2-C3-C4 -179°; C3-C4-C5-C6 106°; C6-C7-O8-C9 163°; C7-O8-C9-C10 -178°", "energy_above_the_lowest_kcal_per_mol": 0.26}
{"conformer": "3", "shape": "C1-C2-C3-C4 -180°; C3-C4-C5-C6 -18°; C6-C7-O8-C9 -95°; C7-O8-C9-C10 177°", "energy_above_the_lowest_kcal_per_mol": 0.62}
{"conformer": "4", "shape": "C1-C2-C3-C4 -179°; C3-C4-C5-C6 92°; C6-C7-O8-C9 -91°; C7-O8-C9-C10 180°", "energy_above_the_lowest_kcal_per_mol": 1.04}
{"conformer": "5", "shape": "C1-C2-C3-C4 33°; C3-C4-C5-C6 105°; C6-C7-O8-C9 163°; C7-O8-C9-C10 -179°", "energy_above_the_lowest_kcal_per_mol": 3.17}

C=C/C=C\[C@@H]1C[C@@H]1OC(C)=O:

{"conformer": "1", "shape": "C1-C2-C3-C4 176°; C3-C4-C5-C6 173°; C6-C7-O8-C9 -155°; C7-O8-C9-C10 174°", "energy_above_the_lowest_kcal_per_mol": 0.00}
{"conformer": "2", "shape": "C1-C2-C3-C4 -180°; C3-C4-C5-C6 -55°; C6-C7-O8-C9 -155°; C7-O8-C9-C10 179°", "energy_above_the_lowest_kcal_per_mol": 1.02}
{"conformer": "3", "shape": "C1-C2-C3-C4 -180°; C3-C4-C5-C6 -81°; C6-C7-O8-C9 90°; C7-O8-C9-C10 -177°", "energy_above_the_lowest_kcal_per_mol": 1.73}
{"conformer": "4", "shape": "C1-C2-C3-C4 177°; C3-C4-C5-C6 147°; C6-C7-O8-C9 94°; C7-O8-C9-C10 -178°", "energy_above_the_lowest_kcal_per_mol": 2.01}